Deprotonation enthalpies, calculated (gas phase, 298.15 K, ±1.9 kJ/mol)

**Oc1csc(C2CC2)n1**

| ion formed | atom | deprotonation enthalpy (kJ/mol) |
| --- | --- | --- |
| [O-]c1csc(C2CC2)n1 | O | 1455.8 |

**CSC1CCC(=O)N1**

| ion formed | atom | deprotonation enthalpy (kJ/mol) |
| --- | --- | --- |
| CSC1CCC(=O)[N-]1 | N | 1477.8 |
| CSC1C[CH-]C(=O)N1 | C | 1546.9 |

**Clc1nn[nH]n1**

| ion formed | atom | deprotonation enthalpy (kJ/mol) |
| --- | --- | --- |
| Clc1nn[n-]n1 | N | 1349.3 |

**COC(=O)C(N)C#N**

| ion formed | atom | deprotonation enthalpy (kJ/mol) |
| --- | --- | --- |
| COC(=O)[C-](N)C#N | C | 1427.3 |
| COC(=O)C([NH-])C#N | N | 1549.1 |